Conformers, calculated (isolated molecules, atoms numbered as in the SMILES, hydrogens last, ±0.004 eV)

C#CCCC#CCC(C)=O:

| conformer | shape | energy above the lowest (eV) |
| --- | --- | --- |
| 1 | C2-C3-C4-C5 62°; C6-C7-C8-C9 -48° | 0.000 |
| 2 | C2-C3-C4-C5 62°; C6-C7-C8-C9 45° | 0.002 |
| 3 | C2-C3-C4-C5 180°; C6-C7-C8-C9 -44° | 0.012 |
| 4 | C2-C3-C4-C5 -180°; C6-C7-C8-C9 -39° | 0.013 |
| 5 | C2-C3-C4-C5 -180°; C6-C7-C8-C9 42° | 0.013 |

C#CCCC#CCC=C:

| conformer | shape | energy above the lowest (eV) |
| --- | --- | --- |
| 1 | C2-C3-C4-C5 180°; C6-C7-C8-C9 0° | 0.000 |
| 2 | C2-C3-C4-C5 63°; C6-C7-C8-C9 0° | 0.003 |
| 3 | C2-C3-C4-C5 180°; C6-C7-C8-C9 -122° | 0.028 |
| 4 | C2-C3-C4-C5 180°; C6-C7-C8-C9 123° | 0.029 |

19
C#CCCC#CCC=C conformer 1, 0.000 eV
C -1.82 -3.92 1.90
C -1.46 -2.85 1.49
C -1.01 -1.57 0.95
C -0.11 -1.76 -0.28
C 0.33 -0.47 -0.82
C 0.68 0.60 -1.24
C 1.11 1.91 -1.74
C 1.05 3.02 -0.73
C 0.65 2.89 0.53
H -2.13 -4.87 2.27
H -0.46 -1.02 1.72
H -1.87 -0.96 0.68
H -0.66 -2.31 -1.04
H 0.75 -2.36 -0.00
H 2.13 1.83 -2.13
H 0.49 2.18 -2.60
H 1.37 3.99 -1.10
H 0.33 1.93 0.92
H 0.64 3.74 1.20

19
C#CCCC#CCC=C conformer 2, 0.003 eV
C -2.30 1.46 -1.10
C -1.62 1.82 -0.17
C -0.80 2.23 0.97
C -0.53 1.07 1.94
C 0.24 -0.01 1.32
C 0.88 -0.88 0.78
C 1.63 -1.93 0.10
C 1.33 -2.04 -1.37
C 0.47 -1.28 -2.04
H -2.89 1.15 -1.92
H -1.31 3.03 1.50
H 0.15 2.62 0.60
H -1.48 0.68 2.31
H 0.01 1.46 2.80
H 2.70 -1.75 0.24
H 1.42 -2.89 0.58
H 1.89 -2.81 -1.89
H -0.10 -0.51 -1.55
H 0.32 -1.43 -3.10

19
C#CCCC#CCC=C conformer 3, 0.028 eV
C -4.18 -0.97 -2.43
C -3.15 -0.87 -1.81
C -1.90 -0.71 -1.06
C -1.62 0.76 -0.74
C -0.38 0.92 0.01
C 0.65 1.00 0.64
C 1.90 1.08 1.39
C 2.89 0.04 0.96
C 3.42 -0.87 1.78
H -5.08 -1.06 -2.97
H -1.07 -1.12 -1.64
H -1.95 -1.28 -0.13
H -2.45 1.17 -0.17
H -1.57 1.33 -1.67
H 2.33 2.08 1.25
H 1.70 0.98 2.46
H 3.17 0.05 -0.09
H 3.14 -0.91 2.82
H 4.13 -1.60 1.42

19
C#CCCC#CCC=C conformer 4, 0.029 eV
C -0.75 -2.87 4.03
C -0.79 -2.29 2.98
C -0.82 -1.55 1.72
C -0.08 -0.21 1.84
C -0.10 0.53 0.57
C -0.14 1.10 -0.49
C -0.15 1.79 -1.78
C 1.12 1.56 -2.55
C 1.16 1.05 -3.78
H -0.72 -3.39 4.96
H -1.85 -1.37 1.42
H -0.36 -2.15 0.93
H 0.95 -0.39 2.14
H -0.54 0.39 2.62
H -1.00 1.46 -2.37
H -0.29 2.86 -1.60
H 2.04 1.85 -2.05
H 0.25 0.75 -4.29
H 2.09 0.90 -4.30

C#CCCC#CCCl:

| conformer | shape | energy above the lowest (eV) |
| --- | --- | --- |
| 1 | C2-C3-C4-C5 -180° | 0.000 |
| 2 | C2-C3-C4-C5 -64° | 0.023 |
| 3 | C2-C3-C4-C5 64° | 0.024 |

15
C#CCCC#CCCl conformer 1, 0.000 eV
C -1.96 -1.07 3.34
C -1.37 -0.51 2.44
C -0.66 0.12 1.34
C -0.33 -0.89 0.23
C 0.38 -0.24 -0.87
C 0.97 0.33 -1.75
C 1.68 1.01 -2.82
Cl 1.93 2.75 -2.44
H -2.47 -1.54 4.14
H 0.27 0.57 1.71
H -1.26 0.93 0.93
H 0.27 -1.70 0.64
H -1.26 -1.33 -0.14
H 1.13 0.98 -3.75
H 2.67 0.59 -2.98

15
C#CCCC#CCCl conformer 2, 0.023 eV
C -0.39 2.74 -1.16
C -0.65 2.12 -0.15
C -0.93 1.37 1.07
C 0.21 0.42 1.45
C 0.42 -0.63 0.46
C 0.56 -1.50 -0.37
C 0.73 -2.54 -1.37
Cl 0.03 -4.10 -0.83
H -0.17 3.28 -2.04
H -1.85 0.80 0.93
H -1.10 2.07 1.89
H -0.01 -0.04 2.41
H 1.14 0.99 1.57
H 1.78 -2.72 -1.57
H 0.23 -2.27 -2.29

15
C#CCCC#CCCl conformer 3, 0.024 eV
C -2.68 0.42 1.21
C -1.88 1.01 0.53
C -0.90 1.72 -0.28
C 0.54 1.43 0.17
C 0.92 0.04 -0.02
C 1.20 -1.12 -0.20
C 1.52 -2.52 -0.41
Cl 1.65 -2.92 -2.15
H -3.39 -0.11 1.80
H -1.08 2.79 -0.21
H -1.01 1.43 -1.32
H 1.22 2.07 -0.40
H 0.66 1.70 1.22
H 0.75 -3.17 0.00
H 2.48 -2.77 0.04

C#CCCC#CN(C)C:

| conformer | shape | energy above the lowest (eV) |
| --- | --- | --- |
| 1 | C2-C3-C4-C5 180° | 0.000 |
| 2 | C2-C3-C4-C5 64° | 0.032 |
| 3 | C2-C3-C4-C5 -65° | 0.040 |